A distorted molecule, computed positions (Å), relaxed positions (Å), forces (kJ/mol/Å, ±0.9) and work on the way back, half of force times distance (kJ/mol). Atoms in the order of the SMILES, hydrogens last

**O[C@H](/C=C/C1CC1)C(F)(F)F**

20
positions, relaxed positions, forces, work
O 2.379 1.401 0.229 2.405 1.313 0.233 330.8 -62.1 -39.8 7.0
C 1.087 1.450 0.570 1.046 1.477 0.573 -298.3 135.5 443.8 8.6
C 0.174 0.405 -0.006 0.261 0.388 -0.077 515.4 287.8 -474.8 36.8
C -0.581 -0.432 0.518 -0.569 -0.404 0.600 -207.3 -123.4 843.2 31.6
C -1.359 -1.536 0.195 -1.355 -1.515 0.022 -148.8 -139.3 -456.6 37.7
C -0.934 -2.168 -1.229 -0.975 -2.149 -1.282 -290.2 -64.4 14.4 5.0
C -0.870 -2.896 0.102 -0.758 -2.902 0.000 553.4 37.6 -79.4 34.9
C 0.611 2.804 0.247 0.572 2.849 0.107 -268.4 378.2 -406.1 42.2
F -0.703 3.114 0.609 -0.670 3.096 0.527 266.6 -78.6 -20.1 5.9
F 1.431 3.787 0.684 1.366 3.808 0.614 -95.9 -111.0 -12.7 2.4
F 0.565 3.043 -1.272 0.592 2.978 -1.217 30.5 -80.4 362.1 13.0
H 3.016 2.098 0.578 2.908 2.032 0.622 -198.2 -116.8 -39.0 13.7
H 0.826 1.526 1.761 0.892 1.459 1.656 94.7 -66.5 -199.1 15.8
H 0.441 0.279 -1.059 0.404 0.275 -1.144 -39.2 17.3 -12.1 1.2
H -0.686 -0.336 1.688 -0.686 -0.246 1.668 35.0 37.2 -161.7 3.3
H -2.400 -1.412 0.345 -2.413 -1.479 0.243 -82.3 7.9 15.8 -0.5
H -0.106 -1.726 -1.733 -0.099 -1.778 -1.790 70.0 1.4 29.0 -0.6
H -1.685 -2.555 -1.973 -1.774 -2.472 -1.931 52.5 70.3 112.6 2.9
H -1.467 -3.753 0.194 -1.407 -3.735 0.224 -59.0 -74.8 48.3 -1.7
H 0.297 -2.948 0.322 0.258 -3.000 0.350 -261.4 -55.7 31.8 7.0

Sum of the work: 266.2 kJ/mol. Energy above the relaxed shape: 284.8 kJ/mol